Calculated electron affinities of radicals (isolated molecules, 298.15 K, ±0.019 eV)

| radical | anion | electron affinity (eV) |
| --- | --- | --- |
| [C]#CCC=NO | [C-]#CCC=NO | 3.108 |
| C#CCC=N[O] | C#CCC=N[O-] | 1.772 |
| C=C(C)C=N[O] | C=C(C)C=N[O-] | 1.788 |
| C=N[O] | C=N[O-] | 1.457 |
| [CH2]C(=O)C=NO | [CH2-]C(=O)C=NO | 2.087 |
| [CH2]C(=O)CC=NO | [CH2-]C(=O)CC=NO | 2.115 |
| CC(=O)[CH]C=NO | CC(=O)[CH-]C=NO | 2.241 |
| CC(=O)CC=N[O] | CC(=O)CC=N[O-] | 1.988 |
| CC(C)(C)C=N[O] | CC(C)(C)C=N[O-] | 1.482 |
| COC(=O)C=N[O] | COC(=O)C=N[O-] | 2.219 |
| COCC=N[O] | COCC=N[O-] | 1.723 |
| COc1ccc(C=N[O])cc1 | COc1ccc(C=N[O-])cc1 | 1.765 |
| CP(C)C=N[O] | CP(C)C=N[O-] | 1.734 |
| Cc1ccc(C=N[O])cc1 | Cc1ccc(C=N[O-])cc1 | 1.818 |